# Conformers (calculated, isolated molecules, atoms numbered as in the SMILES, hydrogens last, ±0.1 kcal/mol)

## CSc1cccc(NC(=O)CCl)c1

conformer	shape	energy above the lowest (kcal/mol)
1	C1-S2-C3-C4 -179°; C6-C7-N8-C9 -177°; C7-N8-C9-O10 0°; N8-C9-C11-Cl12 3°	0.00
2	C1-S2-C3-C4 -3°; C6-C7-N8-C9 1°; C7-N8-C9-O10 0°; N8-C9-C11-Cl12 0°	0.81
3	C1-S2-C3-C4 -52°; C6-C7-N8-C9 -5°; C7-N8-C9-O10 0°; N8-C9-C11-Cl12 -3°	1.71
4	C1-S2-C3-C4 -75°; C6-C7-N8-C9 1°; C7-N8-C9-O10 -1°; N8-C9-C11-Cl12 1°	1.82
5	C1-S2-C3-C4 116°; C6-C7-N8-C9 5°; C7-N8-C9-O10 -1°; N8-C9-C11-Cl12 3°	1.97

## CSc1cccc(NC(=O)CN)c1

conformer	shape	energy above the lowest (kcal/mol)
1	C1-S2-C3-C4 180°; C6-C7-N8-C9 -180°; C7-N8-C9-O10 -1°; N8-C9-C11-N12 12°; C9-C11-N12-H23 -149°; hydrogen bond N8-H···N12 2.09 Å	0.00
2	C1-S2-C3-C4 0°; C6-C7-N8-C9 1°; C7-N8-C9-O10 -1°; N8-C9-C11-N12 13°; C9-C11-N12-H23 -149°; hydrogen bond N8-H···N12 2.09 Å	0.87
3	C1-S2-C3-C4 54°; C6-C7-N8-C9 -3°; C7-N8-C9-O10 0°; N8-C9-C11-N12 -15°; C9-C11-N12-H23 151°; hydrogen bond N8-H···N12 2.09 Å	1.68
4	C1-S2-C3-C4 -120°; C6-C7-N8-C9 -2°; C7-N8-C9-O10 0°; N8-C9-C11-N12 -14°; C9-C11-N12-H23 -90°; hydrogen bond N8-H···N12 2.09 Å	1.94

## Cc1cccc(NC(=O)CC#N)c1

conformer	shape	energy above the lowest (kcal/mol)
1	C5-C6-N7-C8 179°; C6-N7-C8-O9 0°; N7-C8-C10-C11 -2°	0.00
2	C5-C6-N7-C8 179°; C6-N7-C8-O9 0°; N7-C8-C10-C11 2°	0.02
3	C5-C6-N7-C8 0°; C6-N7-C8-O9 1°; N7-C8-C10-C11 0°	0.05
4	C5-C6-N7-C8 -1°; C6-N7-C8-O9 0°; N7-C8-C10-C11 3°	0.09